Calculated bond lengths and angles of CO[C@H](F)S/C(=C/B(O)O/C=C/c1cccnn1)c1ncsn1 (gas phase, atoms numbered as in the SMILES, hydrogens last)

bond: length (Å)
- C1-O2: 1.426
- O2-C3: 1.363
- C3-F4: 1.374
- C3-S5: 1.846
- S5-C6: 1.772
- C6=C7: 1.344
- C7-B8: 1.571
- B8-O9: 1.353
- B8-O10: 1.384
- O10-C11: 1.360
- C11=C12: 1.335
- C12-C13: 1.463
- C13:C14: 1.400
- C14:C15: 1.375
- C15:C16: 1.393
- C16:N17: 1.331
- N17:N18: 1.327
- C6-C19: 1.472
- C19:N20: 1.374
- N20:C21: 1.305
- C21:S22: 1.705
- S22:N23: 1.638
- N18:C13: 1.342
- N23:C19: 1.317

angle: value (degrees)
- C1-O2-C3: 115.7
- O2-C3-F4: 110.9
- O2-C3-S5: 114.9
- F4-C3-S5: 104.0
- C3-S5-C6: 95.7
- S5-C6-C7: 122.2
- S5-C6-C19: 117.7
- C7-C6-C19: 120.0
- C6-C7-B8: 125.0
- C7-B8-O9: 119.9
- C7-B8-O10: 121.9
- O9-B8-O10: 117.6
- B8-O10-C11: 120.9
- O10-C11-C12: 121.5